**Bond lengths and angles of CO[C@H]1CC[C@H]2C[C@@](C#N)(/C=C(/[C@H]3CCNC3)P(C)C)C[C@@H]2[C@H]1F, calculated (gas phase, atoms numbered as in the SMILES, hydrogens last)**

bond: length (Å)
C1-O2: 1.410
O2-C3: 1.416
C3-C4: 1.531
C4-C5: 1.531
C5-C6: 1.516
C6-C7: 1.518
C7-C8: 1.556
C8-C9: 1.471
C9#N10: 1.158
C8-C11: 1.520
C11=C12: 1.341
C12-C13: 1.513
C13-C14: 1.548
C14-C15: 1.547
C15-N16: 1.467
N16-C17: 1.457
C12-P18: 1.840
P18-C19: 1.837
P18-C20: 1.839
C8-C21: 1.575
C21-C22: 1.527
C22-C23: 1.504
C23-F24: 1.388
C23-C3: 1.522
C22-C6: 1.529
C17-C13: 1.545

angle: value (degrees)
C1-O2-C3: 112.9
O2-C3-C4: 111.0
O2-C3-C23: 107.4
C4-C3-C23: 110.3
C3-C4-C5: 111.7
C4-C5-C6: 109.0
C5-C6-C7: 119.2
C5-C6-C22: 111.5
C7-C6-C22: 101.0
C6-C7-C8: 103.5
C7-C8-C9: 107.2
C7-C8-C11: 111.4
C7-C8-C21: 104.3
C9-C8-C11: 109.0